Geometry and vibrations (calculated, isolated molecules, Å, at the energy minimum)

**C[C@@H]1CO[C@@]2(F)SCCC[C@H](F)[C@H]2C1, C10H16F2OS**

Vibrational wavenumbers, cm⁻¹: 78, 85, 107, 166, 206, 218, 235, 255, 282, 293, 312, 321, 352, 362, 419, 436, 443, 479, 496, 553, 599, 657, 694, 776, 818, 851, 884, 887, 907, 934, 950, 960, 993, 1011, 1034, 1048, 1060, 1091, 1116, 1126, 1135, 1151, 1193, 1195, 1202, 1237, 1255, 1273, 1303, 1318, 1321, 1331, 1348, 1355, 1367, 1400, 1402, 1406, 1416, 1421, 1427, 1472, 1487, 1492, 1503, 1506, 1508, 1515, 3030, 3031, 3035, 3036, 3043, 3054, 3058, 3068, 3076, 3080, 3097, 3104, 3110, 3115, 3117, 3123
Zero-point energy: 159.6 kcal/mol
Entropy at 298.15 K (vibrations below 60 cm^-1 counted as 60): 464.9 J/(mol K)
Rotational constants (GHz): 0.942, 0.542, 0.397

30
C10H16F2OS
C -2.506 -2.180 1.628
C -1.382 -1.590 0.791
C -0.070 -2.278 1.104
O 1.010 -1.710 0.350
C 1.203 -0.361 0.556
F 1.492 -0.151 1.907
S 2.683 -0.012 -0.417
C 2.526 1.756 -0.768
C 1.693 2.050 -2.009
C 0.184 1.907 -1.842
C -0.301 0.600 -1.242
F -1.684 0.566 -1.467
C -0.035 0.490 0.268
C -1.212 -0.100 1.055
H -2.302 -2.051 2.692
H -3.450 -1.684 1.405
H -2.630 -3.245 1.434
H -1.603 -1.739 -0.268
H 0.157 -2.202 2.171
H -0.082 -3.328 0.821
H 2.168 2.282 0.118
H 3.554 2.077 -0.929
H 2.037 1.388 -2.807
H 1.899 3.072 -2.334
H -0.202 2.718 -1.218
H -0.286 2.009 -2.820
H 0.114 -0.262 -1.766
H 0.165 1.487 0.661
H -2.122 0.441 0.807
H -1.017 0.049 2.120

**C[C@@H]1CO[C@H]2CC[C@@H](P(C)C)S[C@]2(NN)[C@@H]1C(C)(C)C, C15H31N2OPS**

Vibrational wavenumbers, cm⁻¹: 40, 47, 54, 71, 90, 109, 121, 147, 162, 172, 183, 198, 200, 209, 225, 229, 234, 242, 254, 263, 278, 280, 287, 315, 327, 346, 354, 371, 391, 394, 402, 410, 436, 454, 467, 501, 514, 564, 620, 671, 681, 686, 715, 729, 754, 788, 795, 829, 840, 862, 876, 899, 914, 929, 946, 952, 957, 963, 968, 970, 972, 979, 1019, 1030, 1034, 1047, 1053, 1087, 1104, 1114, 1132, 1159, 1168, 1173, 1189, 1200, 1213, 1221, 1250, 1266, 1268, 1289, 1293, 1310, 1314, 1326, 1330, 1340, 1354, 1362, 1375, 1384, 1396, 1401, 1405, 1408, 1428, 1431, 1434, 1463, 1466, 1477, 1479, 1481, 1487, 1491, 1498, 1499, 1501, 1507, 1513, 1516, 1520, 1528, 1537, 1690, 3005, 3008, 3013, 3022, 3026, 3028, 3033, 3036, 3038, 3038, 3045, 3054, 3055, 3083, 3093, 3099, 3101, 3107, 3111, 3113, 3117, 3119, 3120, 3122, 3122, 3131, 3136, 3144, 3434, 3561, 3592
Zero-point energy: 284.9 kcal/mol
Entropy at 298.15 K (vibrations below 60 cm^-1 counted as 60): 655.6 J/(mol K)
Rotational constants (GHz): 0.428, 0.227, 0.202

51
C15H31N2OPS
C 1.195 -1.710 -2.020
C -0.147 -2.128 -1.393
C -1.357 -1.844 -2.309
O -2.037 -0.631 -2.001
C -1.131 0.345 -1.521
C -1.767 1.715 -1.644
C -0.972 2.801 -0.904
C 0.511 2.460 -0.755
P 1.448 3.943 -0.146
C 0.809 4.122 1.563
C 3.092 3.206 0.213
S 0.783 0.983 0.286
C -0.714 -0.006 -0.078
N -1.748 0.515 0.846
N -3.000 -0.150 0.932
C -0.489 -1.551 0.001
C 0.300 -2.161 1.200
C -0.143 -3.621 1.359
C -0.049 -1.455 2.516
C 1.823 -2.156 1.043
H 2.000 -2.367 -1.703
H 1.490 -0.697 -1.757
H 1.132 -1.778 -3.106
H -0.120 -3.215 -1.297
H -2.103 -2.630 -2.195
H -1.036 -1.821 -3.356
H -0.236 0.329 -2.150
H -1.833 1.945 -2.708
H -2.784 1.680 -1.257
H -1.395 2.940 0.088
H -1.051 3.749 -1.441
H 0.939 2.253 -1.741
H 0.837 3.184 2.117
H -0.213 4.496 1.542
H 1.424 4.862 2.075
H 3.045 2.392 0.937
H 3.536 2.836 -0.711
H 3.740 3.990 0.606
H -1.369 0.580 1.777
H -3.504 0.035 0.076
H -2.895 -1.160 0.988
H -1.508 -1.921 0.160
H 0.079 -4.217 0.474
H 0.383 -4.076 2.199
H -1.214 -3.688 1.558
H 0.409 -1.999 3.343
H -1.127 -1.437 2.691
H 0.331 -0.435 2.547
H 2.276 -2.471 1.985
H 2.145 -2.861 0.279
H 2.215 -1.173 0.791

**C[C@@H]1CO[C@@H]2CCCCC[C@@]12C(=O)N[C@H]1[C@H]2C[C@H]2CC[C@@H]1C#N, C19H28N2O2**

Vibrational wavenumbers, cm⁻¹: 27, 35, 51, 78, 92, 101, 112, 126, 139, 163, 176, 180, 211, 228, 240, 259, 270, 298, 319, 339, 350, 361, 377, 385, 401, 417, 454, 464, 488, 522, 555, 561, 596, 604, 637, 657, 670, 708, 748, 763, 784, 794, 812, 840, 849, 856, 875, 911, 916, 923, 938, 944, 952, 956, 972, 978, 991, 1006, 1031, 1047, 1068, 1070, 1074, 1089, 1094, 1101, 1105, 1125, 1127, 1140, 1148, 1149, 1161, 1173, 1194, 1200, 1208, 1224, 1232, 1242, 1245, 1255, 1266, 1278, 1293, 1313, 1321, 1328, 1331, 1353, 1355, 1366, 1373, 1380, 1384, 1390, 1393, 1394, 1398, 1400, 1405, 1411, 1421, 1429, 1434, 1476, 1492, 1494, 1498, 1498, 1499, 1500, 1507, 1509, 1512, 1530, 1549, 1717, 2288, 2972, 3013, 3016, 3025, 3032, 3035, 3036, 3038, 3043, 3044, 3047, 3067, 3067, 3075, 3079, 3083, 3084, 3087, 3089, 3092, 3101, 3109, 3122, 3134, 3169, 3178, 3226, 3560
Zero-point energy: 283.2 kcal/mol
Entropy at 298.15 K (vibrations below 60 cm^-1 counted as 60): 620.9 J/(mol K)
Rotational constants (GHz): 0.412, 0.204, 0.190

51
C19H28N2O2
C -0.398 3.513 -0.856
C -1.397 2.643 -0.113
C -1.125 2.545 1.394
O -1.363 1.187 1.779
C -2.061 0.541 0.710
C -1.979 -0.963 0.936
C -2.084 -1.823 -0.321
C -3.170 -1.402 -1.316
C -2.696 -0.353 -2.321
C -2.455 1.044 -1.758
C -1.493 1.162 -0.576
C -0.098 0.669 -0.957
O 0.268 0.590 -2.122
N 0.730 0.379 0.075
C 2.118 0.021 -0.145
C 2.910 0.180 1.141
C 2.322 -0.232 2.471
C 3.451 -1.020 1.882
C 3.193 -2.414 1.355
C 2.032 -2.462 0.367
C 2.210 -1.407 -0.727
C 3.504 -1.576 -1.395
N 4.541 -1.705 -1.892
H 0.621 3.156 -0.706
H -0.451 4.541 -0.497
H -0.597 3.517 -1.926
H -2.398 3.059 -0.258
H -1.772 3.210 1.968
H -0.086 2.779 1.634
H -3.115 0.849 0.742
H -2.775 -1.235 1.632
H -1.041 -1.182 1.447
H -1.124 -1.829 -0.845
H -2.259 -2.851 -0.002
H -4.056 -1.047 -0.780
H -3.486 -2.282 -1.878
H -1.781 -0.708 -2.796
H -3.443 -0.259 -3.113
H -2.085 1.680 -2.563
H -3.411 1.465 -1.429
H 0.394 0.516 1.016
H 2.519 0.701 -0.898
H 3.527 1.067 1.171
H 1.345 -0.697 2.478
H 2.520 0.401 3.323
H 4.419 -0.883 2.342
H 3.003 -3.094 2.187
H 4.092 -2.769 0.849
H 1.078 -2.269 0.863
H 1.963 -3.454 -0.078
H 1.439 -1.496 -1.493

**C[C@@H]1CO[C@@H]2CCCCC[C@]12C(=O)N[C@@H]1[C@H]2C[C@@H]2CC[C@@H]1C#N, C19H28N2O2**

Vibrational wavenumbers, cm⁻¹: 21, 34, 51, 67, 86, 95, 124, 135, 142, 162, 178, 214, 232, 254, 268, 276, 294, 309, 317, 324, 342, 351, 396, 398, 412, 438, 445, 457, 469, 485, 509, 526, 580, 629, 643, 646, 679, 720, 752, 752, 780, 805, 826, 839, 846, 866, 872, 885, 903, 918, 923, 937, 956, 957, 973, 981, 996, 1006, 1032, 1041, 1053, 1056, 1068, 1081, 1092, 1097, 1125, 1127, 1133, 1138, 1148, 1158, 1164, 1167, 1179, 1198, 1215, 1226, 1232, 1241, 1251, 1260, 1266, 1292, 1293, 1299, 1303, 1310, 1328, 1329, 1351, 1358, 1361, 1368, 1369, 1380, 1386, 1389, 1395, 1400, 1407, 1416, 1428, 1439, 1470, 1480, 1490, 1490, 1494, 1501, 1504, 1505, 1507, 1512, 1519, 1526, 1554, 1716, 2280, 3007, 3012, 3021, 3029, 3031, 3035, 3043, 3048, 3054, 3062, 3065, 3067, 3073, 3074, 3080, 3084, 3086, 3091, 3094, 3100, 3104, 3110, 3111, 3113, 3125, 3140, 3231, 3538
Zero-point energy: 283.1 kcal/mol
Entropy at 298.15 K (vibrations below 60 cm^-1 counted as 60): 618.6 J/(mol K)
Rotational constants (GHz): 0.465, 0.179, 0.161

51
C19H28N2O2
C 1.940 1.539 3.296
C 1.079 1.473 2.043
C -0.303 2.103 2.273
O -1.237 1.310 1.555
C -0.795 -0.047 1.690
C -1.262 -0.660 3.006
C -1.377 -2.183 2.930
C -0.054 -2.940 2.934
C 0.953 -2.494 1.876
C 1.521 -1.095 2.144
C 0.738 0.040 1.494
C 1.055 0.041 -0.009
O 2.006 -0.560 -0.490
N 0.221 0.780 -0.783
C 0.324 0.764 -2.223
C -0.718 1.583 -2.915
C -0.857 2.858 -3.708
C -0.439 1.581 -4.388
C -1.018 0.339 -5.006
C -0.139 -0.763 -4.357
C 0.040 -0.679 -2.808
C -1.148 -1.218 -2.137
N -2.088 -1.626 -1.599
H 2.915 1.081 3.142
H 1.458 1.047 4.141
H 2.101 2.582 3.571
H 1.594 2.024 1.255
H -0.548 2.095 3.341
H -0.383 3.124 1.906
H -1.274 -0.593 0.876
H -2.251 -0.240 3.199
H -0.619 -0.364 3.839
H -1.980 -2.531 3.770
H -1.935 -2.436 2.024
H -0.267 -4.003 2.806
H 0.415 -2.835 3.918
H 0.504 -2.541 0.880
H 1.779 -3.206 1.867
H 2.543 -1.039 1.771
H 1.564 -0.944 3.223
H -0.583 1.208 -0.346
H 1.336 1.043 -2.516
H -1.706 1.181 -2.706
H -1.870 3.227 -3.772
H -0.096 3.625 -3.681
H 0.631 1.624 -4.575
H -2.070 0.213 -4.749
H -0.922 0.277 -6.091
H -0.511 -1.758 -4.599
H 0.859 -0.685 -4.792
H 0.874 -1.320 -2.520